Conformers (computed, isolated molecules, atoms numbered as in the SMILES, hydrogens last, ±0.4 kJ/mol)

CO[C@]1(NN)C[C@@H](C(=O)Nc2ccccc2C)N[C@H]2CC[C@H]21

{"conformer": "1", "shape": "C1-O2-C3-N4 60°; O2-C3-N4-N5 73°; C3-N4-N5-H27 38°; C6-C7-C8-O9 -40°; C7-C8-N10-C11 -178°; hydrogen bond N10-H···N18 2.03 Å", "relative_energy_kj_per_mol": 0.0}
{"conformer": "2", "shape": "C1-O2-C3-N4 63°; O2-C3-N4-N5 68°; C3-N4-N5-H27 37°; C6-C7-C8-O9 -84°; C7-C8-N10-C11 -175°; O2 on C3 axial; N4 on C3 equatorial; C8 on C7 equatorial; C20 on C19 axial; C21 on C22 axial; hydrogen bond N10-H···N18 2.12 Å", "relative_energy_kj_per_mol": 1.2}
{"conformer": "3", "shape": "C1-O2-C3-N4 86°; O2-C3-N4-N5 -66°; C3-N4-N5-H27 -150°; C6-C7-C8-O9 -85°; C7-C8-N10-C11 -177°; O2 on C3 axial; N4 on C3 equatorial; C8 on C7 equatorial; C20 on C19 axial; C21 on C22 axial; hydrogen bond N10-H···N18 2.12 Å", "relative_energy_kj_per_mol": 9.2}
{"conformer": "4", "shape": "C1-O2-C3-N4 -63°; O2-C3-N4-N5 -44°; C3-N4-N5-H27 25°; C6-C7-C8-O9 161°; C7-C8-N10-C11 -178°; O2 on C3 axial; N4 on C3 equatorial; C8 on C7 equatorial; C20 on C19 axial; C21 on C22 axial; hydrogen bond N5-H···O2 2.28 Å", "relative_energy_kj_per_mol": 10.8}
{"conformer": "5", "shape": "C1-O2-C3-N4 -68°; O2-C3-N4-N5 -172°; C3-N4-N5-H27 92°; C6-C7-C8-O9 -83°; C7-C8-N10-C11 -174°; O2 on C3 axial; N4 on C3 equatorial; C8 on C7 equatorial; C20 on C19 axial; C21 on C22 axial; hydrogen bond N10-H···N18 2.09 Å", "relative_energy_kj_per_mol": 14.3}

CO[C@]1(NN)C[C@H](F)[C@H]2CCC[C@@H]2S1

{"conformer": "1", "shape": "C1-O2-C3-N4 -57°; O2-C3-N4-N5 -49°; C3-N4-N5-H19 -91°; O2 on C3 equatorial; N4 on C3 axial; F8 on C7 equatorial; C10 on C9 equatorial; C12 on C13 equatorial", "relative_energy_kj_per_mol": 0.0}
{"conformer": "2", "shape": "C1-O2-C3-N4 175°; O2-C3-N4-N5 50°; C3-N4-N5-H19 82°; O2 on C3 equatorial; N4 on C3 axial; F8 on C7 equatorial; C10 on C9 equatorial; C12 on C13 equatorial", "relative_energy_kj_per_mol": 2.7}
{"conformer": "3", "shape": "C1-O2-C3-N4 62°; O2-C3-N4-N5 45°; C3-N4-N5-H19 88°; O2 on C3 equatorial; N4 on C3 axial; F8 on C7 equatorial; C10 on C9 equatorial; C12 on C13 equatorial", "relative_energy_kj_per_mol": 6.9}
{"conformer": "4", "shape": "C1-O2-C3-N4 -47°; O2-C3-N4-N5 91°; C3-N4-N5-H19 -92°; O2 on C3 equatorial; N4 on C3 axial; F8 on C7 equatorial; C10 on C9 equatorial; C12 on C13 equatorial", "relative_energy_kj_per_mol": 18.3}

CO[C@]1(NN)C[C@H](F)[C@@H]2CCC[C@H]2S1

{"conformer": "1", "shape": "C1-O2-C3-N4 -57°; O2-C3-N4-N5 -47°; C3-N4-N5-H19 -93°; O2 on C3 axial; N4 on C3 equatorial; F8 on C7 axial; C10 on C9 equatorial; C12 on C13 equatorial", "relative_energy_kj_per_mol": 0.0}
{"conformer": "2", "shape": "C1-O2-C3-N4 65°; O2-C3-N4-N5 44°; C3-N4-N5-H19 92°; O2 on C3 axial; N4 on C3 equatorial; F8 on C7 axial; C10 on C9 equatorial; C12 on C13 equatorial; hydrogen bond N5-H···O2 2.25 Å", "relative_energy_kj_per_mol": 5.0}
{"conformer": "3", "shape": "C1-O2-C3-N4 69°; O2-C3-N4-N5 172°; C3-N4-N5-H19 -31°; O2 on C3 axial; N4 on C3 equatorial; F8 on C7 axial; C10 on C9 equatorial; C12 on C13 equatorial", "relative_energy_kj_per_mol": 8.1}
{"conformer": "4", "shape": "C1-O2-C3-N4 70°; O2-C3-N4-N5 177°; C3-N4-N5-H19 157°; O2 on C3 axial; N4 on C3 equatorial; F8 on C7 axial; C10 on C9 equatorial; C12 on C13 equatorial", "relative_energy_kj_per_mol": 8.2}
{"conformer": "5", "shape": "C1-O2-C3-N4 -53°; O2-C3-N4-N5 -175°; C3-N4-N5-H19 157°; O2 on C3 axial; N4 on C3 equatorial; F8 on C7 axial; C10 on C9 equatorial; C12 on C13 equatorial", "relative_energy_kj_per_mol": 13.2}

CO[C@]1(NN)C[C@H](F)[C@@H]2CCC[C@@H]2S1

{"conformer": "1", "shape": "C1-O2-C3-N4 174°; O2-C3-N4-N5 50°; C3-N4-N5-H19 82°; O2 on C3 equatorial; N4 on C3 axial; F8 on C7 equatorial; C10 on C9 axial; C12 on C13 equatorial", "relative_energy_kj_per_mol": 0.0}
{"conformer": "2", "shape": "C1-O2-C3-N4 63°; O2-C3-N4-N5 45°; C3-N4-N5-H19 -26°; O2 on C3 equatorial; N4 on C3 axial; F8 on C7 equatorial; C10 on C9 axial; C12 on C13 equatorial", "relative_energy_kj_per_mol": 4.3}
{"conformer": "3", "shape": "C1-O2-C3-N4 -54°; O2-C3-N4-N5 78°; C3-N4-N5-H19 92°; O2 on C3 equatorial; N4 on C3 axial; F8 on C7 equatorial; C10 on C9 axial; C12 on C13 equatorial", "relative_energy_kj_per_mol": 16.0}
{"conformer": "4", "shape": "C1-O2-C3-N4 -54°; O2-C3-N4-N5 -176°; C3-N4-N5-H19 83°", "relative_energy_kj_per_mol": 19.9}

CO[C@]1(NN)CN[C@](F)(N(C)C)N(C)C1

{"conformer": "1", "shape": "C1-O2-C3-N4 62°; O2-C3-N4-N5 46°; C3-N4-N5-H20 -24°; N7-C8-N10-C11 -67°; O2 on C3 axial; N4 on C3 equatorial; F9 on C8 axial; N10 on C8 equatorial; C14 on N13 equatorial", "relative_energy_kj_per_mol": 0.0}
{"conformer": "2", "shape": "C1-O2-C3-N4 62°; O2-C3-N4-N5 49°; C3-N4-N5-H20 93°; N7-C8-N10-C11 -178°; O2 on C3 equatorial; N4 on C3 axial; F9 on C8 equatorial; N10 on C8 axial; C14 on N13 axial", "relative_energy_kj_per_mol": 1.8}
{"conformer": "3", "shape": "C1-O2-C3-N4 163°; O2-C3-N4-N5 -59°; C3-N4-N5-H20 -165°; N7-C8-N10-C11 -180°; O2 on C3 equatorial; N4 on C3 axial; F9 on C8 equatorial; N10 on C8 axial; C14 on N13 axial", "relative_energy_kj_per_mol": 10.0}
{"conformer": "4", "shape": "C1-O2-C3-N4 66°; O2-C3-N4-N5 -178°; C3-N4-N5-H20 -32°; N7-C8-N10-C11 -66°; O2 on C3 axial; N4 on C3 equatorial; F9 on C8 axial; N10 on C8 equatorial; C14 on N13 equatorial", "relative_energy_kj_per_mol": 12.8}
{"conformer": "5", "shape": "C1-O2-C3-N4 -75°; O2-C3-N4-N5 -46°; C3-N4-N5-H20 -91°; N7-C8-N10-C11 130°; O2 on C3 axial; N4 on C3 equatorial; F9 on C8 axial; N10 on C8 equatorial; C14 on N13 equatorial", "relative_energy_kj_per_mol": 17.6}

CO[C@]1(NN)CNC[C@H]2CCC[C@H](C(F)(F)F)[C@H](C)[C@H]21

{"conformer": "1", "shape": "C1-O2-C3-N4 63°; O2-C3-N4-N5 47°; C3-N4-N5-H25 -73°; C12-C13-C14-F15 67°; O2 on C3 equatorial; N4 on C3 axial; C10 on C9 axial; C18 on C20 equatorial", "relative_energy_kj_per_mol": 0.0}
{"conformer": "2", "shape": "C1-O2-C3-N4 -12°; O2-C3-N4-N5 -72°; C3-N4-N5-H25 155°; C12-C13-C14-F15 -62°; O2 on C3 equatorial; N4 on C3 axial; C10 on C9 axial; C18 on C20 equatorial", "relative_energy_kj_per_mol": 0.4}
{"conformer": "3", "shape": "C1-O2-C3-N4 -41°; O2-C3-N4-N5 -53°; C3-N4-N5-H25 89°; C12-C13-C14-F15 -63°; O2 on C3 equatorial; N4 on C3 axial; C10 on C9 axial; C18 on C20 equatorial", "relative_energy_kj_per_mol": 2.8}
{"conformer": "4", "shape": "C1-O2-C3-N4 164°; O2-C3-N4-N5 -67°; C3-N4-N5-H25 78°; C12-C13-C14-F15 63°", "relative_energy_kj_per_mol": 6.0}
{"conformer": "5", "shape": "C1-O2-C3-N4 61°; O2-C3-N4-N5 37°; C3-N4-N5-H25 -12°; C12-C13-C14-F15 -62°; hydrogen bond N5-H···O2 2.21 Å", "relative_energy_kj_per_mol": 7.7}